# Conformers (calculated, isolated molecules, atoms numbered as in the SMILES, hydrogens last, ±0.1 kcal/mol)

## CNc1ccc(CNC[C@](C)(COC)c2conc2Cl)cc1

conformer	shape	ΔE (kcal/mol)
1	C1-N2-C3-C4 164°; C5-C6-C7-N8 -100°; C6-C7-N8-C9 174°; C7-N8-C9-C10 178°; N8-C9-C10-C11 175°	0.00
2	C1-N2-C3-C4 18°; C5-C6-C7-N8 50°; C6-C7-N8-C9 -177°; C7-N8-C9-C10 177°; N8-C9-C10-C11 -159°; hydrogen bond N8-H···O13 2.25 Å	0.00
3	C1-N2-C3-C4 163°; C5-C6-C7-N8 -124°; C6-C7-N8-C9 174°; C7-N8-C9-C10 -171°; N8-C9-C10-C11 -176°; hydrogen bond N8-H···O13 2.12 Å	0.10
4	C1-N2-C3-C4 167°; C5-C6-C7-N8 121°; C6-C7-N8-C9 -69°; C7-N8-C9-C10 150°; N8-C9-C10-C11 178°	0.19
5	C1-N2-C3-C4 -165°; C5-C6-C7-N8 -68°; C6-C7-N8-C9 -175°; C7-N8-C9-C10 -109°; N8-C9-C10-C11 56°	2.04

## COC(=O)C1([C@](C)(CC(F)(F)F)[C@@H](C=O)C(N)(F)F)CC1

conformer	shape	ΔE (kcal/mol)
1	C1-O2-C3-O4 0°; O2-C3-C5-C6 -4°; C3-C5-C6-C7 -178°; C5-C6-C8-C9 49°; C6-C8-C9-F10 -69°	0.00
2	C1-O2-C3-O4 1°; O2-C3-C5-C6 172°; C3-C5-C6-C7 166°; C5-C6-C8-C9 54°; C6-C8-C9-F10 -55°; hydrogen bond N17-H···O4 1.95 Å	1.53
3	C1-O2-C3-O4 6°; O2-C3-C5-C6 12°; C3-C5-C6-C7 -163°; C5-C6-C8-C9 -62°; C6-C8-C9-F10 -179°	2.57
4	C1-O2-C3-O4 -2°; O2-C3-C5-C6 -89°; C3-C5-C6-C7 172°; C5-C6-C8-C9 73°; C6-C8-C9-F10 -46°; hydrogen bond N17-H···O15 2.24 Å	2.85
5	C1-O2-C3-O4 0°; O2-C3-C5-C6 -3°; C3-C5-C6-C7 -166°; C5-C6-C8-C9 -57°; C6-C8-C9-F10 -178°	4.16